## Geometry (calculated, isolated molecules, Å, at the energy minimum)

### CC(C)c1cc([C@@H](O)[C@H]2CCSC2)cc(C(C)(C)Br)c1C(F)F, C18H25BrF2OS

Rotational constants (GHz): 0.243, 0.124, 0.100

48
CC(C)c1cc([C@@H](O)[C@H]2CCSC2)cc(C(C)(C)Br)c1C(F)F
H -1.125 4.395 2.320
H 4.149 1.810 -1.996
H -1.251 1.074 2.561
H -1.310 -3.133 2.132
F 0.254 -2.873 -2.641
C 3.948 -0.756 -1.408
H -3.172 1.514 0.998
H -0.359 -3.774 -0.686
H 3.611 1.712 -0.317
C 1.328 -2.456 -1.912
H 4.247 -0.685 -0.360
C -2.523 2.064 0.310
H 0.250 -3.845 1.712
C 1.549 -0.172 -0.813
H -2.783 3.649 -1.140
C -0.855 -3.096 -0.002
C 2.785 0.208 -1.621
C -0.149 -1.750 -0.024
Br 2.308 0.235 -3.561
C -1.884 3.685 2.008
O 0.478 2.219 2.548
C 0.910 -1.434 -0.887
H 3.708 -1.794 -1.609
H 0.993 1.562 3.023
H -2.796 -3.921 -0.474
C -1.326 2.611 1.080
C 1.060 0.762 0.097
H -1.247 -4.715 1.365
C -3.265 3.274 -0.239
H 2.536 2.372 -1.567
H 4.791 -0.465 -2.031
F 1.848 -3.568 -1.305
H -2.322 3.228 2.896
C 3.291 1.620 -1.356
H -1.421 -1.008 1.537
H -0.634 3.079 0.373
H -2.866 -2.296 0.207
H -2.352 -2.528 -1.467
H -4.307 3.059 -0.461
H 2.059 -2.100 -2.623
H -2.225 1.385 -0.489
C -0.596 -0.778 0.874
S -3.180 4.551 1.063
H 1.513 1.736 0.184
C -2.304 -2.948 -0.464
C -0.019 0.476 0.930
C -0.784 -3.730 1.387
C -0.562 1.543 1.848

### COCOC(=N)CCc1ccccc1, C11H15NO2

Rotational constants (GHz): 0.837, 0.634, 0.441

29
COCOC(=N)CCc1ccccc1
C -1.565 1.287 -1.696
H 0.850 -1.668 -1.873
C -0.047 -2.050 -1.390
O -0.861 2.460 -1.825
C 0.121 0.629 2.405
O -0.625 0.203 -1.733
C -1.134 -1.016 -1.503
C 2.344 0.454 1.508
H 0.687 2.000 -0.514
C -0.255 -0.503 1.688
C 0.250 -2.380 0.082
C 1.965 -0.677 0.795
C -0.082 2.755 -0.675
H 2.689 -1.186 0.170
H -0.718 2.807 0.213
H 1.040 -3.131 0.114
H -0.602 1.131 3.033
H -2.111 1.226 -0.750
H 0.379 3.721 -0.850
N -2.387 -1.187 -1.362
H 3.359 0.820 1.436
H -1.270 -0.873 1.757
H -0.360 -2.956 -1.909
H 1.717 1.986 2.877
C 0.663 -1.171 0.879
H -2.248 1.201 -2.536
H -2.584 -2.169 -1.195
C 1.422 1.110 2.318
H -0.638 -2.825 0.533

### C#Cc1cc2ccc(C(=O)OC)cc2o1, C12H8O3

Rotational constants (GHz): 1.789, 0.289, 0.249

23
C#Cc1cc2ccc(C(=O)OC)cc2o1
C 0.466 2.261 3.967
H 1.334 -0.009 1.100
O 0.455 1.501 2.754
C -0.387 -1.488 -2.676
C -0.720 -0.623 -1.582
O -1.595 2.326 2.369
C 0.386 -0.662 -0.727
C -1.820 0.172 -1.237
H 3.011 -4.280 -4.299
C 1.687 -2.857 -3.129
H -2.586 1.516 0.251
H -0.350 1.949 4.613
H -2.691 0.224 -1.874
C -1.763 0.888 -0.057
C 0.468 0.043 0.460
O 1.353 -1.482 -1.223
H 0.362 3.320 3.748
C -0.636 0.826 0.783
C -0.669 1.631 2.031
C 0.856 -1.969 -2.408
H -0.975 -1.727 -3.544
H 1.423 2.055 4.430
C 2.391 -3.613 -3.751

### C=C(Br)/C=C\C(N)=O, C5H6BrNO

Rotational constants (GHz): 3.395, 0.641, 0.638

14
C=C(Br)/C=C\C(N)=O
H 0.964 -1.345 -1.010
C -0.571 -0.295 1.800
H -0.424 -2.179 -1.618
N 0.055 -1.316 -1.433
O -1.849 -0.129 -1.746
C 0.533 0.280 1.332
H -0.544 -1.006 2.611
H 1.115 2.176 0.438
C 0.048 1.054 -0.971
Br 2.223 -0.120 2.108
H -1.524 -0.039 1.356
C 0.598 1.247 0.232
H 0.061 1.851 -1.702
C -0.684 -0.178 -1.399

### COC/C=C\c1cccc(F)c1, C10H11FO

Rotational constants (GHz): 2.076, 0.470, 0.399

23
COC/C=C\c1cccc(F)c1
C -2.324 2.264 -1.222
O -1.513 2.094 -0.082
C 1.889 -1.574 0.844
C 1.141 0.736 1.300
H 0.952 2.807 1.307
H -1.185 -0.266 0.282
H -1.565 -2.555 -0.571
C 0.423 -3.226 -0.154
C -0.142 2.030 -0.439
C 0.871 -0.617 0.787
F 2.637 -3.754 0.418
H 2.864 -1.331 1.245
C -0.379 -0.986 0.279
H 0.136 2.949 -0.968
C 0.687 1.890 0.796
H 1.789 0.783 2.169
C 1.646 -2.846 0.368
H -2.073 3.188 -1.752
H -3.354 2.316 -0.882
H 0.278 -4.236 -0.507
H 0.027 1.187 -1.117
C -0.593 -2.278 -0.187
H -2.212 1.424 -1.915

### CC(C)c1ccc(CN)s1, C8H13NS

Rotational constants (GHz): 2.502, 0.649, 0.599

23
CC(C)c1ccc(CN)s1
H -1.139 -0.814 2.461
C -0.420 -0.075 0.651
H 0.543 1.512 -3.315
H -1.951 -2.290 -0.085
H -2.946 -1.117 0.778
H 0.465 -2.728 0.704
H 2.656 0.672 -2.639
H -0.712 1.608 1.955
H 1.096 -1.847 2.096
H 0.203 3.158 0.025
H 0.897 3.001 -2.466
N 2.487 1.669 -2.612
H -2.525 -2.657 1.543
C -0.894 -1.232 1.481
C 0.197 -2.285 1.664
S 0.155 -0.294 -0.964
C 1.055 1.923 -2.445
C -0.389 1.248 0.989
C -2.158 -1.860 0.896
H -0.150 -3.084 2.318
H 2.984 2.015 -1.801
C 0.104 2.085 -0.054
C 0.443 1.394 -1.181